# Enthalpies of isomers of C9H13NO (computed, gas phase, 298.15 K, from a machine-learned potential, ±0.9 kJ/mol)

isomer: relative enthalpy (kJ/mol)
C=C[C@@H](CO)N/C=C/C#CC: 11
C=C[C@@H](CO)N/C=C\C#CC: 0